Effects of one substituent, calculated (gas phase, 298.15 K, ±0.5 kcal/mol)

Bond dissociation enthalpy

{"substituent": "H", "molecule": "N#CC(N)CO", "product": "N#CC(N)[CH]O + [H]", "bond_dissociation_enthalpy_kcal_per_mol": 95.1}
{"substituent": "methyl", "molecule": "CC(N)(C#N)CO", "product": "CC(N)(C#N)[CH]O + [H]", "bond_dissociation_enthalpy_kcal_per_mol": 95.5}
{"substituent": "isopropenyl", "molecule": "C=C(C)C(N)(C#N)CO", "product": "C=C(C)C(N)(C#N)[CH]O + [H]", "bond_dissociation_enthalpy_kcal_per_mol": 95.6}
{"substituent": "ethynyl", "molecule": "C#CC(N)(C#N)CO", "product": "C#CC(N)(C#N)[CH]O + [H]", "bond_dissociation_enthalpy_kcal_per_mol": 95.9}
{"substituent": "4-chlorophenyl", "molecule": "N#CC(N)(CO)c1ccc(Cl)cc1", "product": "N#CC(N)([CH]O)c1ccc(Cl)cc1 + [H]", "bond_dissociation_enthalpy_kcal_per_mol": 96.6}
{"substituent": "2-oxopropyl", "molecule": "CC(=O)CC(N)(C#N)CO", "product": "CC(=O)CC(N)(C#N)[CH]O + [H]", "bond_dissociation_enthalpy_kcal_per_mol": 97.1}
{"substituent": "trifluoromethyl", "molecule": "N#CC(N)(CO)C(F)(F)F", "product": "N#CC(N)([CH]O)C(F)(F)F + [H]", "bond_dissociation_enthalpy_kcal_per_mol": 98.7}

{"substituent": "trimethylsilyl", "molecule": "C[Si](C)(C)C(=O)CC(=O)O", "product": "C[Si](C)(C)[C]=O + [CH2]C(=O)O", "bond_dissociation_enthalpy_kcal_per_mol": 70.0}
{"substituent": "dimethylphosphino", "molecule": "CP(C)C(=O)CC(=O)O", "product": "CP(C)[C]=O + [CH2]C(=O)O", "bond_dissociation_enthalpy_kcal_per_mol": 71.3}
{"substituent": "mercapto", "molecule": "O=C(O)CC(=O)S", "product": "[CH2]C(=O)O + O=[C]S", "bond_dissociation_enthalpy_kcal_per_mol": 73.7}
{"substituent": "dihydroxyboryl", "molecule": "O=C(O)CC(=O)B(O)O", "product": "[CH2]C(=O)O + O=[C]B(O)O", "bond_dissociation_enthalpy_kcal_per_mol": 74.4}
{"substituent": "methylthio", "molecule": "CSC(=O)CC(=O)O", "product": "CS[C]=O + [CH2]C(=O)O", "bond_dissociation_enthalpy_kcal_per_mol": 76.1}
{"substituent": "propynyl", "molecule": "CC#CC(=O)CC(=O)O", "product": "CC#C[C]=O + [CH2]C(=O)O", "bond_dissociation_enthalpy_kcal_per_mol": 76.9}
{"substituent": "tert-butyl", "molecule": "CC(C)(C)C(=O)CC(=O)O", "product": "CC(C)(C)[C]=O + [CH2]C(=O)O", "bond_dissociation_enthalpy_kcal_per_mol": 77.2}
{"substituent": "aminomethyl", "molecule": "NCC(=O)CC(=O)O", "product": "NC[C]=O + [CH2]C(=O)O", "bond_dissociation_enthalpy_kcal_per_mol": 77.9}
{"substituent": "vinyl", "molecule": "C=CC(=O)CC(=O)O", "product": "C=C[C]=O + [CH2]C(=O)O", "bond_dissociation_enthalpy_kcal_per_mol": 78.0}
{"substituent": "isopropenyl", "molecule": "C=C(C)C(=O)CC(=O)O", "product": "C=C(C)[C]=O + [CH2]C(=O)O", "bond_dissociation_enthalpy_kcal_per_mol": 78.0}
{"substituent": "isopropyl", "molecule": "CC(C)C(=O)CC(=O)O", "product": "CC(C)[C]=O + [CH2]C(=O)O", "bond_dissociation_enthalpy_kcal_per_mol": 78.2}
{"substituent": "ethyl", "molecule": "CCC(=O)CC(=O)O", "product": "CC[C]=O + [CH2]C(=O)O", "bond_dissociation_enthalpy_kcal_per_mol": 78.3}
{"substituent": "4-(trifluoromethyl)phenyl", "molecule": "O=C(O)CC(=O)c1ccc(C(F)(F)F)cc1", "product": "[CH2]C(=O)O + O=[C]c1ccc(C(F)(F)F)cc1", "bond_dissociation_enthalpy_kcal_per_mol": 78.4}
{"substituent": "4-chlorophenyl", "molecule": "O=C(O)CC(=O)c1ccc(Cl)cc1", "product": "[CH2]C(=O)O + O=[C]c1ccc(Cl)cc1", "bond_dissociation_enthalpy_kcal_per_mol": 78.5}
{"substituent": "cyclobutyl", "molecule": "O=C(O)CC(=O)C1CCC1", "product": "[CH2]C(=O)O + O=[C]C1CCC1", "bond_dissociation_enthalpy_kcal_per_mol": 78.6}
{"substituent": "4-nitrophenyl", "molecule": "O=C(O)CC(=O)c1ccc([N+](=O)[O-])cc1", "product": "[CH2]C(=O)O + O=[C]c1ccc([N+](=O)[O-])cc1", "bond_dissociation_enthalpy_kcal_per_mol": 78.6}
{"substituent": "phenyl", "molecule": "O=C(O)CC(=O)c1ccccc1", "product": "[CH2]C(=O)O + O=[C]c1ccccc1", "bond_dissociation_enthalpy_kcal_per_mol": 78.6}
{"substituent": "chloro", "molecule": "O=C(O)CC(=O)Cl", "product": "[CH2]C(=O)O + O=[C]Cl", "bond_dissociation_enthalpy_kcal_per_mol": 78.7}
{"substituent": "acetyl", "molecule": "CC(=O)C(=O)CC(=O)O", "product": "CC(=O)[C]=O + [CH2]C(=O)O", "bond_dissociation_enthalpy_kcal_per_mol": 78.8}
{"substituent": "chloromethyl", "molecule": "O=C(O)CC(=O)CCl", "product": "[CH2]C(=O)O + O=[C]CCl", "bond_dissociation_enthalpy_kcal_per_mol": 78.9}
{"substituent": "4-methoxyphenyl", "molecule": "COc1ccc(C(=O)CC(=O)O)cc1", "product": "COc1ccc([C]=O)cc1 + [CH2]C(=O)O", "bond_dissociation_enthalpy_kcal_per_mol": 79.0}
{"substituent": "2-hydroxyethyl", "molecule": "O=C(O)CC(=O)CCO", "product": "[CH2]C(=O)O + O=[C]CCO", "bond_dissociation_enthalpy_kcal_per_mol": 79.1}
{"substituent": "4-aminophenyl", "molecule": "Nc1ccc(C(=O)CC(=O)O)cc1", "product": "Nc1ccc([C]=O)cc1 + [CH2]C(=O)O", "bond_dissociation_enthalpy_kcal_per_mol": 79.3}
{"substituent": "methoxymethyl", "molecule": "COCC(=O)CC(=O)O", "product": "COC[C]=O + [CH2]C(=O)O", "bond_dissociation_enthalpy_kcal_per_mol": 79.3}
{"substituent": "benzyl", "molecule": "O=C(O)CC(=O)Cc1ccccc1", "product": "[CH2]C(=O)O + O=[C]Cc1ccccc1", "bond_dissociation_enthalpy_kcal_per_mol": 79.4}
{"substituent": "cyano", "molecule": "N#CC(=O)CC(=O)O", "product": "N#C[C]=O + [CH2]C(=O)O", "bond_dissociation_enthalpy_kcal_per_mol": 79.6}
{"substituent": "methoxycarbonyl", "molecule": "COC(=O)C(=O)CC(=O)O", "product": "COC(=O)[C]=O + [CH2]C(=O)O", "bond_dissociation_enthalpy_kcal_per_mol": 79.6}
{"substituent": "oxiranyl", "molecule": "O=C(O)CC(=O)C1CO1", "product": "[CH2]C(=O)O + O=[C]C1CO1", "bond_dissociation_enthalpy_kcal_per_mol": 79.9}
{"substituent": "fluoromethyl", "molecule": "O=C(O)CC(=O)CF", "product": "[CH2]C(=O)O + O=[C]CF", "bond_dissociation_enthalpy_kcal_per_mol": 79.9}
{"substituent": "propargyl", "molecule": "C#CCC(=O)CC(=O)O", "product": "C#CC[C]=O + [CH2]C(=O)O", "bond_dissociation_enthalpy_kcal_per_mol": 80.0}
{"substituent": "2-oxopropyl", "molecule": "CC(=O)CC(=O)CC(=O)O", "product": "CC(=O)C[C]=O + [CH2]C(=O)O", "bond_dissociation_enthalpy_kcal_per_mol": 80.2}
{"substituent": "trifluoromethyl", "molecule": "O=C(O)CC(=O)C(F)(F)F", "product": "[CH2]C(=O)O + O=[C]C(F)(F)F", "bond_dissociation_enthalpy_kcal_per_mol": 80.4}
{"substituent": "carboxymethyl", "molecule": "O=C(O)CC(=O)CC(=O)O", "product": "[CH2]C(=O)O + O=[C]CC(=O)O", "bond_dissociation_enthalpy_kcal_per_mol": 80.5}
{"substituent": "carboxy", "molecule": "O=C(O)CC(=O)C(=O)O", "product": "[CH2]C(=O)O + O=[C]C(=O)O", "bond_dissociation_enthalpy_kcal_per_mol": 81.3}
{"substituent": "dimethylamino", "molecule": "CN(C)C(=O)CC(=O)O", "product": "CN(C)[C]=O + [CH2]C(=O)O", "bond_dissociation_enthalpy_kcal_per_mol": 82.0}
{"substituent": "acetamido", "molecule": "CC(=O)NC(=O)CC(=O)O", "product": "CC(=O)N[C]=O + [CH2]C(=O)O", "bond_dissociation_enthalpy_kcal_per_mol": 82.4}
{"substituent": "acetoxy", "molecule": "CC(=O)OC(=O)CC(=O)O", "product": "CC(=O)O[C]=O + [CH2]C(=O)O", "bond_dissociation_enthalpy_kcal_per_mol": 84.3}
{"substituent": "trifluoromethoxy", "molecule": "O=C(O)CC(=O)OC(F)(F)F", "product": "[CH2]C(=O)O + O=[C]OC(F)(F)F", "bond_dissociation_enthalpy_kcal_per_mol": 86.2}
{"substituent": "methoxy", "molecule": "COC(=O)CC(=O)O", "product": "CO[C]=O + [CH2]C(=O)O", "bond_dissociation_enthalpy_kcal_per_mol": 87.7}
{"substituent": "fluoro", "molecule": "O=C(O)CC(=O)F", "product": "[CH2]C(=O)O + O=[C]F", "bond_dissociation_enthalpy_kcal_per_mol": 88.3}

Deprotonation enthalpy

{"substituent": "nitro", "molecule": "O=[N+]([O-])c1ccc2cc[nH]c2c1", "product": "O=[N+]([O-])c1ccc2cc[n-]c2c1", "deprotonation_enthalpy_kcal_per_mol": 334.6}
{"substituent": "cyano", "molecule": "N#Cc1ccc2cc[nH]c2c1", "product": "N#Cc1ccc2cc[n-]c2c1", "deprotonation_enthalpy_kcal_per_mol": 336.3}
{"substituent": "methylsulfonyl", "molecule": "CS(=O)(=O)c1ccc2cc[nH]c2c1", "product": "CS(=O)(=O)c1ccc2cc[n-]c2c1", "deprotonation_enthalpy_kcal_per_mol": 336.4}
{"substituent": "formyl", "molecule": "O=Cc1ccc2cc[nH]c2c1", "product": "O=Cc1ccc2cc[n-]c2c1", "deprotonation_enthalpy_kcal_per_mol": 338.5}
{"substituent": "trifluoromethyl", "molecule": "FC(F)(F)c1ccc2cc[nH]c2c1", "product": "FC(F)(F)c1ccc2cc[n-]c2c1", "deprotonation_enthalpy_kcal_per_mol": 340.2}
{"substituent": "acetyl", "molecule": "CC(=O)c1ccc2cc[nH]c2c1", "product": "CC(=O)c1ccc2cc[n-]c2c1", "deprotonation_enthalpy_kcal_per_mol": 340.7}
{"substituent": "carboxy", "molecule": "O=C(O)c1ccc2cc[nH]c2c1", "product": "O=C(O)c1ccc2cc[n-]c2c1", "deprotonation_enthalpy_kcal_per_mol": 340.7}
{"substituent": "carbamoyl", "molecule": "NC(=O)c1ccc2cc[nH]c2c1", "product": "NC(=O)c1ccc2cc[n-]c2c1", "deprotonation_enthalpy_kcal_per_mol": 341.9}
{"substituent": "methoxycarbonyl", "molecule": "COC(=O)c1ccc2cc[nH]c2c1", "product": "COC(=O)c1ccc2cc[n-]c2c1", "deprotonation_enthalpy_kcal_per_mol": 342.1}
{"substituent": "bromo", "molecule": "Brc1ccc2cc[nH]c2c1", "product": "Brc1ccc2cc[n-]c2c1", "deprotonation_enthalpy_kcal_per_mol": 343.0}
{"substituent": "acetamido", "molecule": "CC(=O)Nc1ccc2cc[nH]c2c1", "product": "CC(=O)Nc1ccc2cc[n-]c2c1", "deprotonation_enthalpy_kcal_per_mol": 343.4}
{"substituent": "acetoxy", "molecule": "CC(=O)Oc1ccc2cc[nH]c2c1", "product": "CC(=O)Oc1ccc2cc[n-]c2c1", "deprotonation_enthalpy_kcal_per_mol": 343.6}
{"substituent": "chloro", "molecule": "Clc1ccc2cc[nH]c2c1", "product": "Clc1ccc2cc[n-]c2c1", "deprotonation_enthalpy_kcal_per_mol": 343.8}
{"substituent": "ethynyl", "molecule": "C#Cc1ccc2cc[nH]c2c1", "product": "C#Cc1ccc2cc[n-]c2c1", "deprotonation_enthalpy_kcal_per_mol": 344.0}
{"substituent": "mercapto", "molecule": "Sc1ccc2cc[nH]c2c1", "product": "Sc1ccc2cc[n-]c2c1", "deprotonation_enthalpy_kcal_per_mol": 344.4}
{"substituent": "methylthio", "molecule": "CSc1ccc2cc[nH]c2c1", "product": "CSc1ccc2cc[n-]c2c1", "deprotonation_enthalpy_kcal_per_mol": 344.8}
{"substituent": "hydroxymethyl", "molecule": "OCc1ccc2cc[nH]c2c1", "product": "OCc1ccc2cc[n-]c2c1", "deprotonation_enthalpy_kcal_per_mol": 345.3}
{"substituent": "phenyl", "molecule": "c1ccc(-c2ccc3cc[nH]c3c2)cc1", "product": "c1ccc(-c2ccc3cc[n-]c3c2)cc1", "deprotonation_enthalpy_kcal_per_mol": 345.7}
{"substituent": "vinyl", "molecule": "C=Cc1ccc2cc[nH]c2c1", "product": "C=Cc1ccc2cc[n-]c2c1", "deprotonation_enthalpy_kcal_per_mol": 346.1}
{"substituent": "fluoro", "molecule": "Fc1ccc2cc[nH]c2c1", "product": "Fc1ccc2cc[n-]c2c1", "deprotonation_enthalpy_kcal_per_mol": 346.1}
{"substituent": "aminomethyl", "molecule": "NCc1ccc2cc[nH]c2c1", "product": "NCc1ccc2cc[n-]c2c1", "deprotonation_enthalpy_kcal_per_mol": 347.3}
{"substituent": "benzyl", "molecule": "c1ccc(Cc2ccc3cc[nH]c3c2)cc1", "product": "c1ccc(Cc2ccc3cc[n-]c3c2)cc1", "deprotonation_enthalpy_kcal_per_mol": 347.4}
{"substituent": "hydroxy", "molecule": "Oc1ccc2cc[nH]c2c1", "product": "Oc1ccc2cc[n-]c2c1", "deprotonation_enthalpy_kcal_per_mol": 349.5}
{"substituent": "tert-butyl", "molecule": "CC(C)(C)c1ccc2cc[nH]c2c1", "product": "CC(C)(C)c1ccc2cc[n-]c2c1", "deprotonation_enthalpy_kcal_per_mol": 349.6}
{"substituent": "isopropyl", "molecule": "CC(C)c1ccc2cc[nH]c2c1", "product": "CC(C)c1ccc2cc[n-]c2c1", "deprotonation_enthalpy_kcal_per_mol": 349.7}
{"substituent": "cyclopropyl", "molecule": "c1cc2ccc(C3CC3)cc2[nH]1", "product": "c1cc2ccc(C3CC3)cc2[n-]1", "deprotonation_enthalpy_kcal_per_mol": 349.8}
{"substituent": "H", "molecule": "indole (c1ccc2[nH]ccc2c1)", "product": "c1ccc2[n-]ccc2c1", "deprotonation_enthalpy_kcal_per_mol": 349.8}
{"substituent": "methoxy", "molecule": "COc1ccc2cc[nH]c2c1", "product": "COc1ccc2cc[n-]c2c1", "deprotonation_enthalpy_kcal_per_mol": 350.0}
{"substituent": "ethyl", "molecule": "CCc1ccc2cc[nH]c2c1", "product": "CCc1ccc2cc[n-]c2c1", "deprotonation_enthalpy_kcal_per_mol": 350.0}
{"substituent": "dimethylamino", "molecule": "CN(C)c1ccc2cc[nH]c2c1", "product": "CN(C)c1ccc2cc[n-]c2c1", "deprotonation_enthalpy_kcal_per_mol": 350.4}
{"substituent": "methyl", "molecule": "Cc1ccc2cc[nH]c2c1", "product": "Cc1ccc2cc[n-]c2c1", "deprotonation_enthalpy_kcal_per_mol": 350.5}
{"substituent": "amino", "molecule": "Nc1ccc2cc[nH]c2c1", "product": "Nc1ccc2cc[n-]c2c1", "deprotonation_enthalpy_kcal_per_mol": 352.0}